Reaction enthalpies from bond strengths (calculated, gas phase, 298.15 K, bond dissociation enthalpies in kJ/mol, from a machine-learned potential, ±2 kJ/mol)

O=[N+]([O-])C(Br)CO + F (hydrogen fluoride) → OCC(F)Br + O=[NH+][O-]
Broken: C-N in O=[N+]([O-])C(Br)CO 229, F-H in F (hydrogen fluoride) 570
Formed: C-F in OCC(F)Br 470, N-H in O=[NH+][O-] 294
ΔH = 799 - 764 = 35 kJ/mol

CCC1CCC(C(C)(C)C)C1 + BrBr (bromine) → CC(C)(C)C1CCC(CCBr)C1 + Br (hydrogen bromide)
Broken: C-H in CCC1CCC(C(C)(C)C)C1 425, Br-Br in BrBr (bromine) 192
Formed: C-Br in CC(C)(C)C1CCC(CCBr)C1 302, H-Br in Br (hydrogen bromide) 365
ΔH = 617 - 667 = -50 kJ/mol